Distorted molecules, calculated positions (Å) and forces (eV/Å, ±0.009). Atoms in the order of the SMILES, hydrogens last

COCC(=O)CC(=O)O:

Energy above the relaxed shape: 6.669 eV

17
positions, forces
C -2.317 0.400 -0.669 -9.742 -20.984 -5.700
O -1.209 -0.127 -0.331 4.416 -4.195 -7.411
C -0.991 -0.344 0.849 5.194 -0.089 10.805
C 0.577 -0.789 1.192 -3.179 3.231 -6.267
O 0.826 -1.153 2.234 1.726 -2.391 6.163
C 1.556 -0.609 0.050 2.477 -4.209 0.796
C 1.672 0.695 -0.408 -4.707 9.396 -3.577
O 1.020 1.714 0.077 3.668 -4.332 -1.416
O 2.143 0.787 -1.768 0.445 -0.824 1.108
H -2.179 1.198 -0.588 0.969 21.904 2.902
H -2.531 0.182 -1.761 0.638 0.491 0.795
H -3.213 -0.320 -0.274 1.330 2.726 0.084
H -1.429 -1.194 1.509 -0.666 1.482 -1.329
H -0.917 0.728 1.354 -0.713 -2.043 0.468
H 1.222 -1.327 -0.742 0.475 0.841 0.289
H 2.658 -0.875 0.305 -1.823 -0.254 0.038
H 2.168 1.603 -2.346 -0.508 -0.750 2.254

O=C(O)C[SiH2]OCC1CC1:

Energy above the relaxed shape: 0.663 eV

22
positions, forces
O -1.330 -0.703 2.162 0.010 -0.022 0.021
C -0.146 -0.856 2.324 0.032 0.185 -0.051
O 0.359 -1.937 2.960 0.041 -0.128 0.032
C 0.929 0.051 1.835 0.611 -0.774 -0.182
Si 1.901 -0.773 0.361 -5.294 5.515 -2.976
O 0.761 -1.352 -0.738 1.196 -0.263 1.061
C -0.037 -0.688 -1.710 0.253 0.118 0.242
C -1.031 0.253 -1.104 0.069 0.053 0.007
C -0.630 1.683 -0.860 0.007 -0.034 -0.016
C -1.580 1.346 -1.975 -0.024 0.005 0.005
H -0.398 -2.487 3.198 -0.008 -0.003 0.003
H 0.490 1.019 1.608 0.179 -0.110 -0.294
H 1.697 0.162 2.601 -0.081 0.077 0.216
H 2.518 0.472 -0.330 0.043 -1.034 0.549
H 2.722 -1.698 0.739 2.999 -3.562 1.383
H 0.609 -0.139 -2.404 0.008 0.028 -0.009
H -0.543 -1.472 -2.272 -0.001 -0.024 0.012
H -1.701 -0.187 -0.379 -0.005 -0.009 0.005
H 0.374 1.978 -1.134 -0.017 -0.024 0.016
H -1.032 2.175 0.012 -0.005 0.001 0.000
H -2.618 1.613 -1.856 -0.009 0.004 -0.011
H -1.205 1.413 -2.986 -0.003 0.001 -0.013

C/N=C(/CCN)c1ccc(N)cc1:

Energy above the relaxed shape: 3.857 eV

28
positions, forces
C -0.096 1.550 2.243 3.648 -1.533 -0.733
N -0.696 0.279 1.940 -1.505 0.750 2.939
C -0.531 -0.303 0.881 1.058 -2.710 -5.303
C -1.278 -1.664 0.444 0.426 0.531 4.115
C -2.244 -2.054 1.658 -1.576 0.495 -2.278
N -3.466 -0.956 1.630 2.599 -4.357 -1.569
C 0.400 0.135 -0.254 0.073 0.567 -1.906
C -0.150 0.425 -1.577 1.809 -1.076 2.714
C 0.844 0.721 -2.546 -7.560 -0.860 -0.742
C 2.059 0.910 -2.245 8.508 1.819 -1.274
N 2.944 1.385 -3.329 2.928 -0.840 3.368
C 2.692 0.714 -0.986 -10.029 0.529 -4.293
C 1.876 0.205 -0.107 -4.048 -0.993 6.183
H 0.775 1.311 2.971 -1.585 0.740 -0.749
H -0.834 2.159 2.664 -0.691 1.091 0.645
H 0.425 1.969 1.333 -0.785 0.091 0.908
H -1.841 -1.533 -0.465 -0.069 0.070 -0.219
H -0.531 -2.491 0.374 -0.322 0.808 -0.325
H -1.713 -2.123 2.642 -0.493 0.280 -0.929
H -2.679 -3.067 1.369 0.316 1.291 0.685
H -4.199 -1.472 2.099 0.035 1.223 0.761
H -2.955 -0.193 1.983 -0.462 1.215 1.470
H -1.222 0.327 -1.828 0.852 0.110 0.287
H 0.467 0.786 -3.549 0.271 0.328 -0.459
H 2.671 1.098 -4.206 -1.176 -0.673 -2.189
H 3.943 0.962 -3.230 -2.378 1.117 0.030
H 3.585 0.645 -0.889 10.816 -0.052 1.074
H 2.252 0.007 0.988 -0.661 0.040 -2.214

[N-]=[N+]=NCCCc1ccccc1:

Energy above the relaxed shape: 10.144 eV

23
positions, forces
N 0.905 -2.774 -2.547 4.453 -0.566 -3.743
N 0.211 -2.677 -1.688 11.269 -1.407 -9.432
N -0.643 -2.572 -1.065 -15.312 2.097 15.357
C -0.287 -2.241 0.539 -2.232 16.347 -13.094
C -1.696 -1.228 1.049 5.289 1.289 -3.106
C -1.702 0.235 0.074 3.423 -3.153 8.982
C -0.371 0.783 -0.013 -1.123 2.920 5.155
C -0.021 1.519 1.182 3.227 1.671 1.857
C 1.280 2.165 1.259 -6.546 -8.166 -13.024
C 1.907 2.230 -0.126 4.818 2.490 5.123
C 1.599 1.464 -1.180 -2.589 0.673 3.472
C 0.404 0.825 -1.093 -1.864 -2.912 -2.061
H -0.518 -2.900 0.976 -3.870 -16.600 10.611
H 0.570 -1.732 0.370 2.741 1.220 0.854
H -1.261 -1.056 2.061 -1.588 0.185 -0.435
H -2.555 -1.790 0.769 -0.618 -0.532 0.720
H -2.028 0.068 -0.763 -3.752 -2.523 -8.971
H -2.428 0.713 0.624 -1.113 2.014 1.113
H -0.591 1.709 2.151 0.005 -1.061 -1.723
H 1.664 2.766 1.796 4.325 7.370 8.011
H 3.012 2.890 -0.027 -3.261 -1.980 -0.838
H 2.055 1.311 -2.015 3.402 -0.067 -4.773
H -0.040 0.180 -1.884 0.914 0.687 -0.057

C=CC/N=C/C=C\OC:

Energy above the relaxed shape: 2.205 eV

20
positions, forces
C 3.589 0.378 -0.057 1.841 0.790 -0.517
C 3.261 -0.241 1.041 -0.127 -0.674 0.741
C 2.051 -1.009 1.261 -4.021 -0.186 -0.920
N 1.151 -1.107 0.052 7.698 -2.847 -0.120
C 0.070 -0.601 0.044 -3.785 1.426 -2.254
C -0.751 -0.527 -1.117 -5.852 2.941 2.593
C -2.110 0.074 -1.073 6.650 -3.514 -2.144
O -2.656 0.688 -0.100 2.819 -0.347 3.443
C -3.876 1.192 -0.261 1.049 2.537 -5.275
H 3.051 0.298 -0.959 -0.716 0.118 -0.730
H 4.558 0.880 -0.063 -0.362 0.016 -0.250
H 3.924 -0.243 1.871 0.517 0.232 0.649
H 1.400 -0.579 2.050 0.581 0.103 0.131
H 2.167 -2.035 1.523 0.807 -0.744 0.441
H -0.295 -0.146 0.848 -1.752 2.202 3.818
H -0.462 -1.049 -1.934 0.566 -1.223 -2.631
H -2.599 0.019 -1.996 -1.155 0.095 -1.220
H -4.165 1.622 0.565 -1.557 2.221 4.345
H -3.805 1.968 -1.091 -0.522 -0.564 0.910
H -4.510 0.480 -0.569 -2.679 -2.582 -1.008

N#CC(=O)C(=O)c1ccco1:

Energy above the relaxed shape: 0.760 eV

14
positions, forces
N -4.082 1.570 1.454 0.001 -0.001 0.002
C -2.972 1.316 1.251 0.004 -0.003 -0.004
C -1.532 1.058 1.057 -0.007 -0.005 -0.009
O -0.705 1.633 1.712 0.014 0.005 0.007
C -1.246 0.017 -0.031 -0.092 -0.049 -0.047
O -2.198 -0.479 -0.594 -0.009 0.016 0.010
C 0.139 -0.303 -0.311 0.734 -0.578 -0.596
C 1.336 0.124 0.199 0.353 -0.432 -0.443
C 2.342 -0.583 -0.511 -0.475 -1.919 -2.078
C 1.722 -1.465 -1.482 -3.244 8.289 8.730
O 0.349 -1.227 -1.290 0.723 -0.922 -0.944
H 1.464 0.850 0.980 0.068 -0.019 -0.015
H 3.407 -0.510 -0.386 0.070 0.108 0.120
H 2.016 -2.085 -2.135 1.859 -4.489 -4.732